# Electron affinities of radicals, calculated (gas phase, 298.15 K, ±0.5 kcal/mol)

radical	anion	electron affinity (kcal/mol)
CC(=C[CH]C#N)N(C)C	CC(=C[CH-]C#N)N(C)C	29.8
CC(=C[CH]C#N)C1CCC1	CC(=C[CH-]C#N)C1CCC1	36.5
CC(=C[CH]C(=O)O)c1ccc(N)cc1	CC(=C[CH-]C(=O)O)c1ccc(N)cc1	41.5
CC(=CCC(=O)O)c1ccc([NH])cc1	CC(=CCC(=O)O)c1ccc([NH-])cc1	42.8
CC(=CCCO)c1ccc([NH])cc1	CC(=CCCO)c1ccc([NH-])cc1	43.6
CC(=CCCl)c1ccc([NH])cc1	CC(=CCCl)c1ccc([NH-])cc1	47.5
CC(=C[CH]C#N)CC(=O)O	CC(=C[CH-]C#N)CC(=O)O	49.7
CC(=CCC[O])c1ccc(N)cc1	CC(=CCC[O-])c1ccc(N)cc1	50.0
[CH2]S(=O)C(C)=CCC#N	[CH2-]S(=O)C(C)=CCC#N	51.6
CC(=C[CH]C#N)S(C)=O	CC(=C[CH-]C#N)S(C)=O	54.0
CC([CH]C(=O)O)=CCC#N	CC(=CCC#N)[CH-]C(=O)O	54.1
CC(=CCC([O])=O)c1ccc(N)cc1	CC(=CCC(=O)[O-])c1ccc(N)cc1	80.7
CC(=CCC#N)CC([O])=O	CC(=CCC#N)CC(=O)[O-]	90.7